# Calculated bonds broken and formed (gas phase, 298.15 K, bond dissociation enthalpies in kJ/mol, ±2 kJ/mol)

CC(C#N)=[N+]=[N-] + Br (hydrogen bromide) → CBr (bromomethane) + N#CC=[N+]=[N-]: ΔH 27 kJ/mol
  broken: C-C in CC(C#N)=[N+]=[N-] 367, Br-H in Br (hydrogen bromide) 365
  formed: C-Br in CBr (bromomethane) 294, C-H in N#CC=[N+]=[N-] 411

CC(C)(C)CC=[N+]=[N-] + BrBr (bromine) → [N-]=[N+]=CCBr + CC(C)(C)Br: ΔH -39 kJ/mol
  broken: C-C in CC(C)(C)CC=[N+]=[N-] 290, Br-Br in BrBr (bromine) 192
  formed: C-Br in [N-]=[N+]=CCBr 224, C-Br in CC(C)(C)Br 297